**Conformers of CC(=O)[C@]1(C#N)C[C@@](NO)(N(C)CN)C[C@](Cl)(OC(F)(F)F)N1 (calculated, isolated molecules, atoms numbered as in the SMILES, hydrogens last, from a machine-learned potential, ±0.1 kcal/mol)**

conformer	shape	energy above the lowest (kcal/mol)
1	C1-C2-C4-C5 69°; C7-C8-N9-O10 -167°; C8-N9-O10-H30 109°; C7-C8-N11-C12 -176°; C8-N11-C13-N14 -60°; C2 on C4 axial; C5 on C4 equatorial; N9 on C8 axial; N11 on C8 equatorial; Cl17 on C16 equatorial; O18 on C16 axial; hydrogen bond N9-H···N14 2.19 Å; hydrogen bond O10-H···O18 2.18 Å	0.00
2	C1-C2-C4-C5 -70°; C7-C8-N9-O10 -66°; C8-N9-O10-H30 125°; C7-C8-N11-C12 171°; C8-N11-C13-N14 153°; C2 on C4 equatorial; C5 on C4 axial; N9 on C8 equatorial; N11 on C8 axial; Cl17 on C16 axial; O18 on C16 equatorial	3.90
3	C1-C2-C4-C5 69°; C7-C8-N9-O10 -171°; C8-N9-O10-H30 111°; C7-C8-N11-C12 158°; C8-N11-C13-N14 156°; C2 on C4 axial; C5 on C4 equatorial; N9 on C8 axial; N11 on C8 equatorial; Cl17 on C16 equatorial; O18 on C16 axial; hydrogen bond O10-H···O18 2.25 Å	4.03
4	C1-C2-C4-C5 70°; C7-C8-N9-O10 176°; C8-N9-O10-H30 119°; C7-C8-N11-C12 -67°; C8-N11-C13-N14 -159°	4.53
5	C1-C2-C4-C5 44°; C7-C8-N9-O10 64°; C8-N9-O10-H30 -132°; C7-C8-N11-C12 174°; C8-N11-C13-N14 152°; hydrogen bond N23-H···O3 2.05 Å	4.71